Enthalpies of isomers (calculated, isolated molecules, 298.15 K):

C15H23F3N2O4 (±0.3 kcal/mol)

| isomer | enthalpy above the lowest of these (kcal/mol) |
| --- | --- |
| CO[C@@H]1N[C@@H](C(=O)N[C@H]2CO[C@@H]3CCC[C@@H]23)CC[C@H]1OC(F)(F)F | 0.0 |
| CO[C@@H]1N[C@@H](C(=O)N[C@@H]2CO[C@H]3CCC[C@@H]32)CC[C@H]1OC(F)(F)F | 0.8 |
| CO[C@@H]1N[C@@H](C(=O)N[C@H]2CO[C@H]3CCC[C@H]23)CC[C@H]1OC(F)(F)F | 1.5 |
| CO[C@@H]1N[C@H](C(=O)N[C@@H]2CO[C@@H]3CCC[C@@H]23)CC[C@@H]1OC(F)(F)F | 4.1 |

C7H10O2S (±0.5 kcal/mol)

| isomer | enthalpy above the lowest of these (kcal/mol) |
| --- | --- |
| CC(=O)C(=O)[C@@H]1CCSC1 | 0.0 |
| C[C@@H](CO)c1ccsc1O | 4.0 |
| CCc1cc(CO)oc1S | 12.8 |
| C=C(C=O)[C@@H]1OCCCS1 | 22.3 |
| COc1occ(C)c1SC | 23.4 |

C6H6F3NOS (±0.5 kcal/mol)

| isomer | enthalpy above the lowest of these (kcal/mol) |
| --- | --- |
| CCOc1ncc(C(F)(F)F)s1 | 0.0 |
| CSc1ccc(OC(F)(F)F)[nH]1 | 2.1 |
| NCc1ccsc1OC(F)(F)F | 4.7 |
| NCc1ccc(OC(F)(F)F)s1 | 4.9 |
| N#CCCOC(=S)CC(F)(F)F | 6.2 |
| N#CCCC(=S)OCC(F)(F)F | 6.9 |
| CSc1c(C)noc1C(F)(F)F | 28.9 |

C8H13N5O5 (±0.3 kcal/mol)

| isomer | enthalpy above the lowest of these (kcal/mol) |
| --- | --- |
| O=[N+]([O-])[C@@H](OC[C@@H]1CCCNOC1)c1nnon1 | 0.0 |
| O=[N+]([O-])[C@@H](OC[C@H]1CCCNOC1)c1nnon1 | 1.3 |

C10H8F3NO2 (±0.3 kcal/mol)

| isomer | enthalpy above the lowest of these (kcal/mol) |
| --- | --- |
| O=[N+]([O-])c1cccc(/C=C/CC(F)(F)F)c1 | 0.0 |
| O=[N+]([O-])c1cccc(/C=C\CC(F)(F)F)c1 | 1.6 |

C12H25PS (±0.2 kcal/mol)

| isomer | enthalpy above the lowest of these (kcal/mol) |
| --- | --- |
| CP(C)[C@@]1(C)SCCC[C@H]1C(C)(C)C | 0.0 |
| CP(C)[C@@]1(C)SCCC[C@@H]1C(C)(C)C | 0.6 |